## Conformers (calculated, isolated molecules, atoms numbered as in the SMILES, hydrogens last, machine-learned potential, ±0.4 kJ/mol)

### CC(=O)Nc1ccc(NC(C)=O)[nH]1

conformer: shape | energy above the lowest (kJ/mol)
- 1: C1-C2-N4-C5 -179°; C2-N4-C5-C6 -180°; C7-C8-N9-C10 179°; C8-N9-C10-C11 179°; hydrogen bond N13-H···O3 2.10 Å; hydrogen bond N13-H···O12 2.10 Å | 0.0
- 2: C1-C2-N4-C5 179°; C2-N4-C5-C6 1°; C7-C8-N9-C10 180°; C8-N9-C10-C11 179°; hydrogen bond N13-H···O12 1.97 Å | 9.7
- 3: C1-C2-N4-C5 -179°; C2-N4-C5-C6 180°; C7-C8-N9-C10 0°; C8-N9-C10-C11 0°; hydrogen bond N13-H···O3 1.98 Å | 17.6
- 4: C1-C2-N4-C5 -179°; C2-N4-C5-C6 180°; C7-C8-N9-C10 179°; C8-N9-C10-C11 1°; hydrogen bond N13-H···O3 1.96 Å | 18.4

### C=C/C=C/C(=O)OCc1cccs1

- 1: C1-C2-C3-C4 180°; C3-C4-C5-O6 -1°; C4-C5-O7-C8 179°; C5-O7-C8-C9 -83°; O7-C8-C9-C10 91° | 0.0
- 2: C1-C2-C3-C4 180°; C3-C4-C5-O6 176°; C4-C5-O7-C8 176°; C5-O7-C8-C9 -82°; O7-C8-C9-C10 91° | 2.1
- 3: C1-C2-C3-C4 -180°; C3-C4-C5-O6 -1°; C4-C5-O7-C8 -180°; C5-O7-C8-C9 179°; O7-C8-C9-C10 108° | 3.1
- 4: C1-C2-C3-C4 180°; C3-C4-C5-O6 180°; C4-C5-O7-C8 -179°; C5-O7-C8-C9 177°; O7-C8-C9-C10 108° | 4.6
- 5: C1-C2-C3-C4 -180°; C3-C4-C5-O6 179°; C4-C5-O7-C8 179°; C5-O7-C8-C9 -178°; O7-C8-C9-C10 -117° | 4.6

### C=Cc1coc(S(C)(=O)=O)n1

- 1: C1-C2-C3-C4 180°; O5-C6-S7-C8 180° | 0.0
- 2: C1-C2-C3-C4 180°; O5-C6-S7-C8 0° | 11.4
- 3: C1-C2-C3-C4 -1°; O5-C6-S7-C8 0° | 18.7

18
C=Cc1coc(S(C)(=O)=O)n1 conformer 1, 0.0 kJ/mol
C 2.3863 0.4508 2.0889
C 1.9963 -0.7609 1.6867
C 0.9202 -0.9788 0.7361
C 0.4377 -2.1480 0.2458
O -0.5808 -1.8721 -0.6245
C -0.6517 -0.5318 -0.6051
S -1.8905 0.2272 -1.6263
C -1.6141 1.9264 -1.2744
O -1.5478 -0.0405 -2.9863
O -3.1641 -0.1622 -1.1113
N 0.1891 0.0670 0.1629
H 3.1907 0.5662 2.7985
H 1.9036 1.3402 1.7112
H 2.4826 -1.6496 2.0676
H 0.6787 -3.1833 0.3935
H -0.6062 2.1954 -1.5726
H -2.3533 2.4530 -1.8748
H -1.7766 2.1011 -0.2160

18
C=Cc1coc(S(C)(=O)=O)n1 conformer 2, 11.4 kJ/mol
C -2.0703 2.9850 -0.4152
C -1.3916 2.5170 0.6347
C -0.6181 1.2879 0.5904
C 0.1146 0.7012 1.5701
O 0.6738 -0.4465 1.0698
C 0.2303 -0.4753 -0.2069
S 0.7324 -1.8299 -1.2498
C 1.7297 -2.7820 -0.1550
O 1.5609 -1.2891 -2.2773
O -0.4409 -2.5742 -1.5721
N -0.5254 0.4994 -0.5586
H -2.6330 3.9030 -0.3454
H -2.0678 2.4517 -1.3547
H -1.3932 3.0503 1.5763
H 0.3329 0.9372 2.5938
H 1.1311 -3.1088 0.6894
H 2.0500 -3.6344 -0.7505
H 2.5846 -2.1926 0.1610

18
C=Cc1coc(S(C)(=O)=O)n1 conformer 3, 18.7 kJ/mol
C -3.2623 0.9618 1.8827
C -2.5665 -0.0258 1.3148
C -1.2683 0.1284 0.6730
C -0.4898 1.2236 0.4733
O 0.6459 0.8356 -0.1849
C 0.4785 -0.4953 -0.3450
S 1.7547 -1.4189 -1.1755
C 2.9332 -0.1625 -1.5413
O 2.3179 -2.3173 -0.2213
O 1.2019 -1.9033 -2.3980
N -0.6129 -0.9774 0.1290
H -4.2216 0.7687 2.3369
H -2.8982 1.9800 1.9089
H -2.9535 -1.0355 1.3045
H -0.5721 2.2672 0.7080
H 3.2912 0.2803 -0.6173
H 3.7384 -0.6868 -2.0520
H 2.4834 0.5773 -2.1958

### C=C/C=C(/C(=O)CC)[C@@H]1CO1

- 1: C1-C2-C3-C4 179°; C3-C4-C5-O6 177°; C4-C5-C7-C8 -178°; C3-C4-C9-C10 97° | 0.0
- 2: C1-C2-C3-C4 179°; C3-C4-C5-O6 177°; C4-C5-C7-C8 -80°; C3-C4-C9-C10 96° | 3.8
- 3: C1-C2-C3-C4 178°; C3-C4-C5-O6 178°; C4-C5-C7-C8 82°; C3-C4-C9-C10 96° | 3.9
- 4: C1-C2-C3-C4 178°; C3-C4-C5-O6 -4°; C4-C5-C7-C8 -179°; C3-C4-C9-C10 101° | 6.4
- 5: C1-C2-C3-C4 -180°; C3-C4-C5-O6 17°; C4-C5-C7-C8 75°; C3-C4-C9-C10 -60° | 8.8